# Conformers (computed, isolated molecules, atoms numbered as in the SMILES, hydrogens last, ±0.1 kcal/mol)

## O=COC(=O)[C@H]1S[C@H](NO)C[C@@H]2CCC[C@H]2[C@@H]1B(O)O

conformer: shape, energy above the lowest (kcal/mol)
1: O1-C2-O3-C4 -177°; C2-O3-C4-O5 7°; O3-C4-C6-S7 80°; S7-C8-N9-O10 164°; C8-N9-O10-H25 126°, 0.00
2: O1-C2-O3-C4 168°; C2-O3-C4-O5 -11°; O3-C4-C6-S7 -72°; S7-C8-N9-O10 56°; C8-N9-O10-H25 125°, 1.81
3: O1-C2-O3-C4 177°; C2-O3-C4-O5 -1°; O3-C4-C6-S7 -91°; S7-C8-N9-O10 -72°; C8-N9-O10-H25 107°, 2.00
4: O1-C2-O3-C4 176°; C2-O3-C4-O5 -13°; O3-C4-C6-S7 -73°; S7-C8-N9-O10 -68°; C8-N9-O10-H25 123°, 6.61
5: O1-C2-O3-C4 180°; C2-O3-C4-O5 -1°; O3-C4-C6-S7 -73°; S7-C8-N9-O10 -178°; C8-N9-O10-H25 -127°, 6.92

## O=COC(=O)c1nocc1OC(F)(F)F

1: O1-C2-O3-C4 176°; C2-O3-C4-O5 -2°; O3-C4-C6-N7 -3°; C9-C10-O11-C12 -86°; C10-O11-C12-F13 -54°, 0.00
2: O1-C2-O3-C4 180°; C2-O3-C4-O5 1°; O3-C4-C6-N7 -1°; C9-C10-O11-C12 0°; C10-O11-C12-F13 -60°, 0.45
3: O1-C2-O3-C4 180°; C2-O3-C4-O5 0°; O3-C4-C6-N7 179°; C9-C10-O11-C12 0°; C10-O11-C12-F13 -180°, 1.13
4: O1-C2-O3-C4 10°; C2-O3-C4-O5 -122°; O3-C4-C6-N7 16°; C9-C10-O11-C12 -94°; C10-O11-C12-F13 -177°, 1.64

17
O=COC(=O)c1nocc1OC(F)(F)F conformer 1, 0.00 kcal/mol
O -3.38 1.25 3.12
C -2.28 0.98 2.76
O -2.03 0.79 1.40
C -0.75 0.55 1.04
O 0.19 0.53 1.77
C -0.64 0.32 -0.42
N -1.69 0.31 -1.20
O -1.22 0.09 -2.48
C 0.12 -0.03 -2.45
C 0.55 0.11 -1.17
O 1.84 0.12 -0.72
C 2.38 -1.10 -0.47
F 1.63 -1.82 0.37
F 2.51 -1.82 -1.59
F 3.56 -0.91 0.06
H -1.40 0.84 3.38
H 0.62 -0.20 -3.38

17
O=COC(=O)c1nocc1OC(F)(F)F conformer 2, 0.45 kcal/mol
O -2.30 -4.41 0.38
C -1.70 -3.48 0.79
O -1.33 -2.46 -0.08
C -0.64 -1.41 0.45
O -0.33 -1.29 1.60
C -0.33 -0.40 -0.59
N -0.68 -0.56 -1.84
O -0.24 0.55 -2.50
C 0.38 1.38 -1.65
C 0.36 0.83 -0.41
O 0.84 1.25 0.79
C 1.48 2.45 0.81
F 2.54 2.45 0.01
F 0.69 3.44 0.41
F 1.86 2.67 2.04
H -1.38 -3.30 1.82
H 0.78 2.29 -2.05

17
O=COC(=O)c1nocc1OC(F)(F)F conformer 3, 1.13 kcal/mol
O -2.32 -1.74 2.75
C -1.16 -1.84 2.54
O -0.58 -1.11 1.51
C 0.76 -1.26 1.30
O 1.48 -1.97 1.94
C 1.19 -0.41 0.17
N 2.47 -0.43 -0.16
O 2.59 0.43 -1.22
C 1.39 0.96 -1.53
C 0.46 0.46 -0.68
O -0.88 0.68 -0.58
C -1.44 1.54 -1.46
F -2.72 1.61 -1.20
F -1.27 1.14 -2.72
F -0.90 2.76 -1.37
H -0.44 -2.47 3.07
H 1.36 1.65 -2.35

17
O=COC(=O)c1nocc1OC(F)(F)F conformer 4, 1.64 kcal/mol
O -1.96 -0.87 1.74
C -2.81 -0.79 0.91
O -2.75 0.02 -0.18
C -1.53 0.63 -0.43
O -1.44 1.82 -0.50
C -0.42 -0.30 -0.72
N -0.66 -1.55 -1.02
O 0.58 -2.12 -1.26
C 1.54 -1.20 -1.10
C 0.97 -0.02 -0.76
O 1.60 1.18 -0.56
C 1.94 1.44 0.73
F 2.46 2.65 0.76
F 2.83 0.57 1.19
F 0.89 1.40 1.54
H -3.76 -1.33 0.91
H 2.55 -1.52 -1.25

## O=CO[C@H](C[C@H]1CCCCNC1)/N=C/c1nnsn1

1: O1-C2-O3-C4 2°; C2-O3-C4-C5 -164°; O3-C4-C5-C6 60°; C4-C5-C6-C7 58°; O3-C4-N13-C14 -124°, 0.00
2: O1-C2-O3-C4 2°; C2-O3-C4-C5 -111°; O3-C4-C5-C6 65°; C4-C5-C6-C7 72°; O3-C4-N13-C14 1°, 0.06
3: O1-C2-O3-C4 0°; C2-O3-C4-C5 -82°; O3-C4-C5-C6 -46°; C4-C5-C6-C7 175°; O3-C4-N13-C14 -6°, 0.17
4: O1-C2-O3-C4 2°; C2-O3-C4-C5 -163°; O3-C4-C5-C6 -173°; C4-C5-C6-C7 170°; O3-C4-N13-C14 -117°, 0.57
5: O1-C2-O3-C4 2°; C2-O3-C4-C5 -164°; O3-C4-C5-C6 59°; C4-C5-C6-C7 59°; O3-C4-N13-C14 -122°, 0.58

## O=CO[C@H](C[C@H]1CCCCNC1)/N=C\c1nnsn1

1: O1-C2-O3-C4 2°; C2-O3-C4-C5 -166°; O3-C4-C5-C6 59°; C4-C5-C6-C7 52°; O3-C4-N13-C14 -156°, 0.00
2: O1-C2-O3-C4 1°; C2-O3-C4-C5 -167°; O3-C4-C5-C6 59°; C4-C5-C6-C7 55°; O3-C4-N13-C14 -150°, 0.18
3: O1-C2-O3-C4 2°; C2-O3-C4-C5 -166°; O3-C4-C5-C6 62°; C4-C5-C6-C7 70°; O3-C4-N13-C14 -152°, 1.26
4: O1-C2-O3-C4 2°; C2-O3-C4-C5 -166°; O3-C4-C5-C6 64°; C4-C5-C6-C7 68°; O3-C4-N13-C14 -157°, 1.79
5: O1-C2-O3-C4 1°; C2-O3-C4-C5 -164°; O3-C4-C5-C6 -43°; C4-C5-C6-C7 170°; O3-C4-N13-C14 -156°, 2.19

## O=CO[C@H](C[C@@H]1CCCCNC1)/N=C/c1nnsn1

1: O1-C2-O3-C4 2°; C2-O3-C4-C5 -164°; O3-C4-C5-C6 64°; C4-C5-C6-C7 -164°; O3-C4-N13-C14 -127°, 0.00
2: O1-C2-O3-C4 1°; C2-O3-C4-C5 -86°; O3-C4-C5-C6 -66°; C4-C5-C6-C7 -88°; O3-C4-N13-C14 5°, 0.44
3: O1-C2-O3-C4 1°; C2-O3-C4-C5 -85°; O3-C4-C5-C6 -180°; C4-C5-C6-C7 -54°; O3-C4-N13-C14 1°, 0.84
4: O1-C2-O3-C4 2°; C2-O3-C4-C5 -109°; O3-C4-C5-C6 65°; C4-C5-C6-C7 -164°; O3-C4-N13-C14 -2°, 1.39
5: O1-C2-O3-C4 0°; C2-O3-C4-C5 -84°; O3-C4-C5-C6 174°; C4-C5-C6-C7 -58°; O3-C4-N13-C14 -1°, 3.39

## O=CO[C@H](C[C@@H]1CCCCNC1)/N=C\c1nnsn1

1: O1-C2-O3-C4 1°; C2-O3-C4-C5 -167°; O3-C4-C5-C6 177°; C4-C5-C6-C7 -75°; O3-C4-N13-C14 -119°, 0.00
2: O1-C2-O3-C4 0°; C2-O3-C4-C5 -84°; O3-C4-C5-C6 -78°; C4-C5-C6-C7 -176°; O3-C4-N13-C14 -153°, 1.72
3: O1-C2-O3-C4 2°; C2-O3-C4-C5 -166°; O3-C4-C5-C6 84°; C4-C5-C6-C7 -71°; O3-C4-N13-C14 -153°, 2.24
4: O1-C2-O3-C4 1°; C2-O3-C4-C5 -81°; O3-C4-C5-C6 -45°; C4-C5-C6-C7 -60°; O3-C4-N13-C14 -162°, 2.52
5: O1-C2-O3-C4 2°; C2-O3-C4-C5 -167°; O3-C4-C5-C6 60°; C4-C5-C6-C7 -176°; O3-C4-N13-C14 -150°, 3.51